Deprotonation enthalpies (calculated, isolated molecules, 298.15 K, ±1.9 kJ/mol)

CCCC(O)CCl

ion formed,atom,deprotonation enthalpy (kJ/mol)
CCCC([O-])CCl,O,1524

C1CC2CNCC2CO1

ion formed,atom,deprotonation enthalpy (kJ/mol)
C1CC2C[N-]CC2CO1,N,1622